Tautomeric equilibria (computed, isolated molecules, 298.15 K, machine-learned potential, ±0.5 kcal/mol):

tautomer A,tautomer B,ΔH (A to B) (kcal/mol),ΔG (A to B) (kcal/mol)
C=C(O)Cc1cccc(OO)c1,CC(=O)Cc1cccc(OO)c1,-11.4,-11.9
CC(O)=Cc1cccc(OO)c1,CC(=O)Cc1cccc(OO)c1,-9.3,-9.8
CC(O)=C(C)CC#N,CC(=O)C(C)CC#N,-11.7,-11.5
C=C(O)C(C)CC#N,CC(=O)C(C)CC#N,-11.2,-12.0